**Vibrations of CS/C=C\[C@H](C=O)C(C)=O, C7H10O2S (calculated, isolated molecules, harmonic)**

Frequencies (harmonic, cm-1): 23, 40, 58, 79, 122, 152, 167, 193, 210, 252, 269, 390, 460, 530, 572, 582, 692, 718, 742, 764, 806, 907, 954, 962, 979, 1003, 1014, 1068, 1125, 1195, 1223, 1245, 1284, 1356, 1377, 1396, 1412, 1465, 1479, 1479, 1491, 1650, 1757, 1784, 2980, 3020, 3043, 3054, 3115, 3147, 3157, 3167, 3169, 3197
Zero-point energy: 4.245 eV
Entropy at 298.15 K (vibrations below 60 cm^-1 counted as 60): 461.9 J/(mol K)
Rotational constants (GHz): 1.723, 0.680, 0.565